Vibrations (calculated, isolated molecules, harmonic)

CO[C@@H]1C[C@@H]2N[C@H](CO)[C@H](OC(=O)[C@@H]3CCCN3)[C@@H]2CC[C@@H]1NN, C16H30N4O4

Vibrational wavenumbers, cm⁻¹: 12, 18, 43, 56, 65, 76, 82, 82, 99, 120, 139, 164, 171, 182, 186, 220, 227, 233, 251, 259, 265, 287, 293, 306, 324, 336, 348, 405, 454, 457, 484, 500, 541, 553, 581, 588, 596, 616, 660, 673, 722, 734, 752, 768, 811, 813, 826, 855, 865, 877, 881, 894, 922, 932, 944, 950, 956, 971, 983, 987, 1016, 1032, 1042, 1064, 1067, 1070, 1087, 1096, 1109, 1115, 1119, 1134, 1142, 1152, 1155, 1165, 1184, 1187, 1187, 1201, 1204, 1214, 1228, 1232, 1256, 1256, 1264, 1274, 1276, 1282, 1300, 1307, 1318, 1325, 1330, 1342, 1344, 1350, 1352, 1356, 1368, 1372, 1382, 1382, 1389, 1391, 1403, 1417, 1422, 1429, 1450, 1458, 1477, 1482, 1488, 1493, 1493, 1494, 1503, 1508, 1516, 1520, 1529, 1537, 1671, 1759, 2966, 2987, 3008, 3015, 3020, 3031, 3038, 3040, 3041, 3043, 3049, 3058, 3069, 3077, 3082, 3082, 3092, 3092, 3104, 3107, 3116, 3117, 3130, 3134, 3447, 3466, 3468, 3577, 3579, 3739
Zero-point energy: 301.1 kcal/mol
Entropy at 298.15 K (vibrations below 60 cm^-1 counted as 60): 681.0 J/(mol K)
Rotational constants (GHz): 0.394, 0.155, 0.132

CO[C@@H]1C[C@H]2N[C@@H](CO)[C@@H](OC(=O)[C@@H]3CCCN3)[C@H]2CC[C@H]1NN, C16H30N4O4

Vibrational wavenumbers, cm⁻¹: 15, 31, 49, 62, 70, 77, 87, 99, 114, 130, 148, 155, 173, 182, 191, 212, 215, 246, 258, 266, 271, 278, 311, 328, 362, 366, 398, 409, 428, 469, 480, 488, 547, 561, 568, 593, 609, 648, 651, 660, 716, 752, 770, 786, 815, 841, 856, 866, 873, 876, 895, 904, 927, 935, 937, 948, 958, 976, 982, 995, 1014, 1021, 1035, 1062, 1070, 1076, 1086, 1101, 1106, 1117, 1121, 1123, 1133, 1156, 1160, 1172, 1180, 1184, 1187, 1192, 1214, 1224, 1239, 1248, 1252, 1261, 1266, 1278, 1288, 1289, 1298, 1303, 1318, 1321, 1335, 1338, 1343, 1348, 1355, 1362, 1362, 1377, 1386, 1389, 1398, 1406, 1409, 1419, 1423, 1426, 1441, 1458, 1474, 1478, 1482, 1490, 1497, 1500, 1503, 1513, 1518, 1527, 1531, 1533, 1679, 1791, 2938, 2950, 2972, 2996, 3002, 3010, 3033, 3036, 3045, 3051, 3059, 3059, 3061, 3075, 3076, 3086, 3092, 3094, 3096, 3108, 3117, 3134, 3137, 3139, 3414, 3531, 3537, 3559, 3569, 3577
Zero-point energy: 301.6 kcal/mol
Entropy at 298.15 K (vibrations below 60 cm^-1 counted as 60): 673.0 J/(mol K)
Rotational constants (GHz): 0.444, 0.129, 0.120

CO/C=C/C=C/C=C/CCl, C8H11ClO

Vibrational wavenumbers, cm⁻¹: 37, 50, 77, 99, 162, 188, 196, 259, 268, 317, 334, 383, 427, 472, 544, 657, 715, 812, 843, 881, 919, 935, 971, 980, 1016, 1100, 1150, 1168, 1184, 1184, 1214, 1244, 1268, 1282, 1307, 1324, 1329, 1352, 1390, 1477, 1491, 1504, 1516, 1645, 1691, 1698, 3024, 3088, 3094, 3137, 3138, 3148, 3150, 3165, 3166, 3194, 3196
Zero-point energy: 108.0 kcal/mol
Entropy at 298.15 K (vibrations below 60 cm^-1 counted as 60): 447.8 J/(mol K)
Rotational constants (GHz): 5.859, 0.233, 0.230

CO/C=C/C=C\C=C\CCl, C8H11ClO

Vibrational wavenumbers, cm⁻¹: 32, 59, 76, 98, 165, 168, 203, 264, 270, 323, 331, 381, 451, 512, 618, 663, 714, 779, 839, 854, 917, 943, 977, 982, 1005, 1059, 1105, 1161, 1184, 1187, 1216, 1254, 1261, 1280, 1300, 1321, 1344, 1364, 1455, 1478, 1491, 1504, 1516, 1630, 1688, 1693, 3024, 3088, 3093, 3148, 3150, 3155, 3166, 3167, 3174, 3195, 3214
Zero-point energy: 108.2 kcal/mol
Entropy at 298.15 K (vibrations below 60 cm^-1 counted as 60): 448.8 J/(mol K)
Rotational constants (GHz): 2.458, 0.305, 0.280

CC(=O)[C@@H]1CCC[C@@H](S)O1, C7H12O2S

Vibrational wavenumbers, cm⁻¹: 53, 76, 92, 132, 196, 223, 278, 294, 333, 341, 425, 446, 472, 536, 569, 673, 731, 784, 860, 866, 898, 935, 946, 982, 1018, 1042, 1066, 1084, 1117, 1148, 1198, 1202, 1247, 1288, 1303, 1352, 1362, 1365, 1378, 1384, 1394, 1402, 1469, 1474, 1479, 1485, 1506, 1772, 2700, 2980, 3038, 3042, 3048, 3051, 3056, 3097, 3107, 3118, 3123, 3170
Zero-point energy: 114.7 kcal/mol
Entropy at 298.15 K (vibrations below 60 cm^-1 counted as 60): 425.7 J/(mol K)
Rotational constants (GHz): 1.665, 0.896, 0.680

CN(C)[C@@H]1C[C@@H](S)[C@@H](C(N)=O)CO1, C8H16N2O2S

Vibrational wavenumbers, cm⁻¹: 31, 64, 74, 118, 144, 167, 201, 227, 236, 238, 252, 276, 301, 310, 364, 417, 438, 442, 470, 530, 532, 587, 601, 636, 706, 726, 816, 876, 894, 934, 956, 1002, 1033, 1068, 1074, 1083, 1101, 1114, 1120, 1136, 1164, 1194, 1213, 1246, 1264, 1278, 1301, 1326, 1337, 1347, 1354, 1385, 1389, 1420, 1438, 1446, 1475, 1484, 1492, 1508, 1512, 1513, 1528, 1633, 1752, 2707, 2994, 2994, 2997, 3000, 3020, 3057, 3081, 3083, 3095, 3116, 3118, 3122, 3138, 3608, 3747
Zero-point energy: 154.6 kcal/mol
Entropy at 298.15 K (vibrations below 60 cm^-1 counted as 60): 493.0 J/(mol K)
Rotational constants (GHz): 1.324, 0.422, 0.379